# Geometry (computed, gas phase, Å, at the energy minimum)

28
C9H13N3O2S
H 0.855 -0.237 -0.568
O 0.837 1.697 -2.431
C 1.855 -2.363 1.904
H 2.370 -3.323 1.904
H -4.328 0.940 -1.091
S 3.018 -1.185 1.183
H 2.505 1.057 0.710
H -0.091 -3.195 1.571
C -0.184 1.340 0.456
H 0.111 1.807 -4.578
H -0.423 -0.809 2.139
H 1.664 -2.085 2.943
C -1.424 1.364 -1.857
C -1.363 1.278 -0.451
C 1.938 0.262 1.194
H 0.767 -2.748 0.100
C 0.552 -2.434 1.123
N -3.332 1.067 -1.119
H 0.465 2.151 0.128
C -0.311 1.588 -2.787
N -2.605 1.087 -0.007
H -1.136 -1.209 0.591
C -0.182 -1.098 1.109
N -2.695 1.228 -2.252
H 1.750 0.563 2.228
H -0.535 1.564 1.464
C 0.620 0.031 0.466
O -0.696 1.661 -4.069
SMILES: O=C(O)c1n[nH]nc1C[C@@H]1CCCSC1

19
C8H9NO
C -2.881 -1.888 0.525
H 2.721 1.026 -1.640
C 0.339 -0.295 0.443
H -1.402 0.265 -0.882
H 2.312 0.327 0.709
C -1.578 -1.339 0.587
H 1.946 2.717 0.104
H 0.838 2.218 1.387
C 1.106 2.066 0.343
C 1.472 0.608 0.072
O -0.722 -1.868 1.485
H 2.123 -0.636 -1.585
C -3.992 -2.353 0.467
H 1.043 0.679 -2.051
H -4.969 -2.765 0.419
H 0.260 2.371 -0.273
C 1.864 0.403 -1.389
C -0.973 -0.340 -0.105
N 0.491 -1.195 1.382
SMILES: C#Cc1cc(C(C)C)no1

27
C11H10N2O4
C -0.324 0.161 -1.133
O 3.284 -5.015 0.710
N 1.477 -2.961 -1.590
H 0.473 -1.699 -2.797
H -0.107 0.360 1.604
C -1.474 2.311 -0.815
H 1.118 -3.461 0.436
O -2.034 4.297 3.387
H -0.947 2.212 3.009
C -0.802 1.223 -0.249
C -1.947 3.351 -0.029
O -2.814 5.302 1.632
H 2.386 -4.571 -2.095
C 0.393 -0.920 -0.777
H -0.580 0.276 -2.182
C -1.081 2.221 1.939
H 0.683 -1.083 0.251
C -1.740 3.286 1.338
C -0.615 1.193 1.139
C 0.794 -1.898 -1.777
N -2.234 4.380 2.184
C 1.946 -3.290 -0.255
O 2.884 -5.141 -1.479
C 2.775 -4.567 -0.280
H -1.625 2.342 -1.886
H -2.466 4.196 -0.452
H 2.576 -2.505 0.167
SMILES: O=C(O)C/N=C\C=C\c1ccc([N+](=O)[O-])cc1

20
C5H11F2NO
H -0.210 -1.245 -1.030
H -0.586 -1.882 1.370
H -0.889 1.681 -1.826
H 2.740 -0.082 0.970
H 1.633 0.523 -1.488
H 1.122 1.543 1.224
O 0.929 0.847 -2.068
C -0.947 -0.698 -0.441
N 1.924 -0.174 0.380
F -1.968 -2.704 0.216
F -2.324 -0.936 1.454
H -1.814 -0.544 -1.085
H -1.178 1.195 0.524
H 0.382 2.455 -0.879
C 0.783 0.535 0.979
C -0.003 1.488 -1.221
C -0.386 0.653 0.000
C -1.386 -1.573 0.697
H 0.445 0.082 1.916
H 1.734 -1.165 0.308
SMILES: NC[C@@H](CO)CC(F)F

16
C4H10N2
H -0.705 -0.927 -2.426
H -0.139 1.683 -0.639
C 0.705 -0.098 1.127
C 1.243 1.056 0.705
H 1.166 2.706 -0.465
H -0.413 -2.233 -0.349
C -0.723 -0.489 0.878
N -0.478 -0.463 -1.556
H 2.261 1.305 0.973
H -1.344 0.409 0.838
H -1.991 -1.473 -0.550
H -1.086 -1.094 1.711
H 1.334 -0.762 1.703
N 0.566 2.041 -0.011
C -0.929 -1.268 -0.417
H 0.533 -0.392 -1.523
SMILES: N/C=C\CCN

30
C6H12N6O5S
N 0.486 -1.489 -3.703
O -0.317 0.878 1.071
C 1.889 -1.973 -2.176
H -2.315 -0.443 -0.879
N 2.495 1.016 1.246
H -1.263 0.644 2.849
H -0.538 1.012 -0.980
O -2.816 1.898 0.286
N 1.022 -1.054 -1.709
O 1.849 2.001 -1.012
N 0.147 -0.763 -2.700
H 3.472 1.115 1.488
N -2.473 1.749 1.672
H -1.984 2.610 1.893
C -1.557 -0.746 -0.165
H 2.699 -2.376 -1.599
C -1.533 0.666 1.794
H -1.229 -1.751 -0.415
H -3.776 1.897 0.304
H 1.465 -0.949 1.338
H 1.901 1.752 1.601
O 1.233 -1.411 0.522
N 1.572 -2.262 -3.411
S 2.330 0.820 -0.378
O 3.523 0.168 -0.811
C -0.395 0.256 -0.213
C 0.960 -0.428 -0.417
H -3.147 -0.711 1.352
C -2.064 -0.661 1.277
H -1.638 -1.463 1.876
SMILES: NS(=O)(=O)[C@@](O)([C@H]1CC[C@H](NO)O1)n1cnnn1